Computed conformers of CSc1cccc(/C=C/c2nc[nH]c2Cl)c1[C@H](CO)[N+](=O)[O-] (gas phase, atoms numbered as in the SMILES, hydrogens last, ±0.1 kcal/mol)

| conformer | shape | relative energy (kcal/mol) |
| --- | --- | --- |
| 1 | C1-S2-C3-C4 -69°; C6-C7-C8-C9 37°; C8-C9-C10-N11 1°; C7-C16-C17-C18 -105°; C16-C17-C18-O19 163°; hydrogen bond O19-H···O22 2.11 Å | 0.00 |
| 2 | C1-S2-C3-C4 -67°; C6-C7-C8-C9 -140°; C8-C9-C10-N11 -1°; C7-C16-C17-C18 -108°; C16-C17-C18-O19 159°; hydrogen bond O19-H···O21 2.15 Å | 0.31 |
| 3 | C1-S2-C3-C4 -69°; C6-C7-C8-C9 36°; C8-C9-C10-N11 173°; C7-C16-C17-C18 -104°; C16-C17-C18-O19 162°; hydrogen bond O19-H···O21 2.13 Å | 1.09 |
| 4 | C1-S2-C3-C4 -73°; C6-C7-C8-C9 -40°; C8-C9-C10-N11 -180°; C7-C16-C17-C18 -107°; C16-C17-C18-O19 163°; hydrogen bond O19-H···O22 2.13 Å | 1.47 |
| 5 | C1-S2-C3-C4 96°; C6-C7-C8-C9 30°; C8-C9-C10-N11 -7°; C7-C16-C17-C18 73°; C16-C17-C18-O19 -60° | 2.53 |